## Computed reaction enthalpies from bond strengths (isolated molecules, 298.15 K, bond dissociation enthalpies in kcal/mol, ±0.6 kcal/mol)

N#CN1CCN(Cc2ccccc2)CC1 + hydrogen peroxide, OO -> phenol, Oc1ccccc1 + N#CN1CCN(CO)CC1: ΔH -55.8 kcal/mol
  broken: C-C in N#CN1CCN(Cc2ccccc2)CC1 96.4, O-O in hydrogen peroxide, OO 50.1
  formed: C-O in phenol, Oc1ccccc1 111.3, C-O in N#CN1CCN(CO)CC1 91.0